Conformers (computed, isolated molecules, atoms numbered as in the SMILES, hydrogens last, ±0.4 kJ/mol)

C=CCN(C=O)CCC(C)=O

conformer: shape | relative energy (kJ/mol)
1: C1-C2-C3-N4 -8°; C2-C3-N4-C5 97°; C3-N4-C5-O6 -175°; C3-N4-C7-C8 -114°; N4-C7-C8-C9 69° | 0.00
2: C1-C2-C3-N4 12°; C2-C3-N4-C5 -80°; C3-N4-C5-O6 175°; C3-N4-C7-C8 -82°; N4-C7-C8-C9 78° | 5.87
3: C1-C2-C3-N4 -124°; C2-C3-N4-C5 94°; C3-N4-C5-O6 -174°; C3-N4-C7-C8 -116°; N4-C7-C8-C9 67° | 5.99
4: C1-C2-C3-N4 118°; C2-C3-N4-C5 97°; C3-N4-C5-O6 3°; C3-N4-C7-C8 -80°; N4-C7-C8-C9 -72° | 7.85

C=CCN(C=O)CCF

1: C1-C2-C3-N4 -120°; C2-C3-N4-C5 -117°; C3-N4-C5-O6 -177°; C3-N4-C7-C8 94°; N4-C7-C8-F9 -64° | 0.00
2: C1-C2-C3-N4 117°; C2-C3-N4-C5 105°; C3-N4-C5-O6 -1°; C3-N4-C7-C8 -81°; N4-C7-C8-F9 -66° | 6.33
3: C1-C2-C3-N4 -125°; C2-C3-N4-C5 99°; C3-N4-C5-O6 179°; C3-N4-C7-C8 -96°; N4-C7-C8-F9 64° | 6.59
4: C1-C2-C3-N4 -116°; C2-C3-N4-C5 -100°; C3-N4-C5-O6 -4°; C3-N4-C7-C8 81°; N4-C7-C8-F9 -69° | 6.64
5: C1-C2-C3-N4 -11°; C2-C3-N4-C5 83°; C3-N4-C5-O6 -178°; C3-N4-C7-C8 64°; N4-C7-C8-F9 -71° | 8.82

C=CCN(C=O)CCN

1: C1-C2-C3-N4 -123°; C2-C3-N4-C5 -119°; C3-N4-C5-O6 -177°; C3-N4-C7-C8 95°; N4-C7-C8-N9 -65° | 0.00
2: C1-C2-C3-N4 9°; C2-C3-N4-C5 -95°; C3-N4-C5-O6 176°; C3-N4-C7-C8 86°; N4-C7-C8-N9 60° | 0.08
3: C1-C2-C3-N4 121°; C2-C3-N4-C5 78°; C3-N4-C5-O6 0°; C3-N4-C7-C8 65°; N4-C7-C8-N9 58° | 0.69
4: C1-C2-C3-N4 -120°; C2-C3-N4-C5 -107°; C3-N4-C5-O6 177°; C3-N4-C7-C8 105°; N4-C7-C8-N9 -57° | 0.84
5: C1-C2-C3-N4 124°; C2-C3-N4-C5 123°; C3-N4-C5-O6 176°; C3-N4-C7-C8 94°; N4-C7-C8-N9 57° | 2.24

C=CCN(C=O)CF

1: C1-C2-C3-N4 119°; C2-C3-N4-C5 116°; C3-N4-C5-O6 -5°; C3-N4-C7-F8 -75° | 0.00
2: C1-C2-C3-N4 -8°; C2-C3-N4-C5 107°; C3-N4-C5-O6 -4°; C3-N4-C7-F8 -75° | 1.91
3: C1-C2-C3-N4 126°; C2-C3-N4-C5 100°; C3-N4-C5-O6 3°; C3-N4-C7-F8 82° | 4.80
4: C1-C2-C3-N4 118°; C2-C3-N4-C5 120°; C3-N4-C5-O6 175°; C3-N4-C7-F8 -71° | 5.51
5: C1-C2-C3-N4 9°; C2-C3-N4-C5 -104°; C3-N4-C5-O6 -178°; C3-N4-C7-F8 74° | 5.96

C=CCN(C=O)CN

1: C1-C2-C3-N4 -117°; C2-C3-N4-C5 -107°; C3-N4-C5-O6 0°; C3-N4-C7-N8 71°; N4-C7-N8-H17 -67° | 0.00
2: C1-C2-C3-N4 125°; C2-C3-N4-C5 96°; C3-N4-C5-O6 0°; C3-N4-C7-N8 77°; N4-C7-N8-H17 -58° | 0.26
3: C1-C2-C3-N4 120°; C2-C3-N4-C5 128°; C3-N4-C5-O6 166°; C3-N4-C7-N8 -77°; N4-C7-N8-H17 -77° | 1.16
4: C1-C2-C3-N4 9°; C2-C3-N4-C5 -101°; C3-N4-C5-O6 0°; C3-N4-C7-N8 74°; N4-C7-N8-H17 54° | 1.72
5: C1-C2-C3-N4 8°; C2-C3-N4-C5 -99°; C3-N4-C5-O6 1°; C3-N4-C7-N8 67°; N4-C7-N8-H17 76° | 3.15

C=CCN(C=O)COC(C)=O

1: C1-C2-C3-N4 117°; C2-C3-N4-C5 101°; C3-N4-C5-O6 -1°; C3-N4-C7-O8 -73°; N4-C7-O8-C9 -81° | 0.00
2: C1-C2-C3-N4 120°; C2-C3-N4-C5 119°; C3-N4-C5-O6 -5°; C3-N4-C7-O8 -74°; N4-C7-O8-C9 178° | 5.26
3: C1-C2-C3-N4 -114°; C2-C3-N4-C5 95°; C3-N4-C5-O6 -1°; C3-N4-C7-O8 -72°; N4-C7-O8-C9 -82° | 6.55
4: C1-C2-C3-N4 126°; C2-C3-N4-C5 98°; C3-N4-C5-O6 3°; C3-N4-C7-O8 82°; N4-C7-O8-C9 -168° | 8.49